A distorted molecule, calculated positions (Å), displacements from the relaxed shape (Å), forces (kJ/mol/Å, ±0.9) and work on the way back, half of force times distance (kJ/mol). Atoms in the order of the SMILES, hydrogens last

CC(=O)O[C@H](CCCl)c1ccccc1:

atom x y z dx dy dz Fx Fy Fz work
C1 -0.889 -0.998 -3.603 -0.040 -0.077 0.020 138.2 63.5 35.7 4.9
C2 -0.821 -0.059 -2.440 0.048 -0.013 -0.033 -41.6 -39.7 6.8 0.9
O3 -1.723 0.646 -2.076 0.093 0.064 -0.063 41.3 -4.9 14.1 -1.3
O4 0.435 -0.140 -1.837 0.104 -0.084 -0.049 -208.0 99.9 162.1 19.0
C5 0.359 0.599 -0.555 -0.040 -0.108 0.010 64.0 442.9 -15.6 25.3
C6 1.846 1.017 -0.276 -0.034 0.042 0.073 70.1 -368.5 -759.2 36.6
C7 2.153 1.737 0.850 -0.012 -0.025 -0.062 170.1 192.9 505.8 19.1
Cl8 1.547 3.414 0.933 0.102 0.015 0.090 -60.5 34.4 -21.5 3.8
C9 -0.285 -0.114 0.667 -0.054 -0.063 0.094 342.2 88.3 -441.2 32.8
C10 0.242 -1.349 0.910 0.089 0.015 0.062 -436.7 74.0 472.0 4.2
C11 -0.325 -2.097 1.912 0.079 -0.052 -0.011 -229.9 385.1 73.1 19.5
C12 -1.354 -1.479 2.686 -0.009 -0.062 -0.049 101.4 -138.0 13.7 -3.5
C13 -1.792 -0.237 2.409 -0.063 -0.127 -0.055 34.9 287.8 132.5 23.0
C14 -1.137 0.527 1.432 0.039 -0.042 0.049 -312.1 128.2 81.3 6.8
H15 -0.754 -2.009 -3.189 0.011 -0.048 0.121 -28.1 26.2 -57.4 4.3
H16 0.050 -0.685 -4.092 0.034 0.004 0.148 -41.5 -73.4 -54.2 4.9
H17 -1.763 -0.806 -4.226 0.004 -0.026 -0.044 19.2 -31.7 27.8 0.2
H18 -0.144 1.771 -0.734 -0.007 0.129 -0.021 79.8 -358.1 35.6 23.8
H19 2.431 -0.036 -0.255 0.026 -0.056 0.020 -84.3 226.8 1.6 7.4
H20 2.307 1.646 -1.382 0.034 0.141 -0.166 -141.3 -191.2 315.3 42.1
H21 3.251 1.945 0.953 0.019 0.041 -0.097 -99.0 -80.6 11.0 3.1
H22 1.716 1.212 1.754 -0.031 -0.065 -0.036 78.7 68.4 -68.0 2.2
H23 0.716 -1.800 0.237 -0.161 0.055 0.025 442.1 -314.6 -504.3 50.5
H24 -0.180 -3.039 2.193 -0.072 0.025 0.065 137.8 -363.8 44.5 8.1
H25 -1.724 -1.963 3.572 0.055 -0.015 0.001 -20.3 -38.1 -2.0 0.3
H26 -2.357 0.347 3.150 0.109 -0.032 0.063 -37.0 -69.6 -50.6 2.5
H27 -1.477 1.530 1.137 0.006 -0.052 -0.022 20.5 -46.1 40.8 -0.8

Sum of the work: 339.4 kJ/mol. Energy above the relaxed shape: 360.6 kJ/mol